# Reaction enthalpies from bond strengths (computed, isolated molecules, 298.15 K, bond dissociation enthalpies in kcal/mol, ±0.6 kcal/mol)

CC(=O)OC1CCC(C#N)CC1 + O -> CC(=O)OC1CCC(O)(C#N)CC1 + [H][H]
Broken: C-H in CC(=O)OC1CCC(C#N)CC1 91.1, O-H in O 118.6
Formed: C-O in CC(=O)OC1CCC(O)(C#N)CC1 86.7, H-H in [H][H] 104.1
ΔH = 209.7 - 190.8 = 18.9 kcal/mol

CC(=O)OC1CCC(S(C)=O)CC1 + Br -> CC(=O)Br + CS(=O)C1CCC(O)CC1
Broken: C-O in CC(=O)OC1CCC(S(C)=O)CC1 101.1, Br-H in Br 87.2
Formed: C-Br in CC(=O)Br 69.3, O-H in CS(=O)C1CCC(O)CC1 106.3
ΔH = 188.3 - 175.6 = 12.7 kcal/mol